Calculated geometry and vibrations of C#C[C@H]1CNC1=O, C5H5NO (isolated molecules, Å, at the energy minimum)

12
C5H5NO
H -2.19 -0.67 -1.35
H 3.40 -0.98 1.13
H -0.14 1.36 1.05
N -1.48 -0.27 -0.76
H 0.37 0.23 -1.74
C 2.44 -0.57 0.93
C -1.15 -0.52 0.54
H -0.66 1.64 -1.32
O -1.62 -1.22 1.39
C -0.36 0.63 -1.04
C 0.05 0.47 0.45
C 1.36 -0.09 0.72

Frequencies (harmonic, cm-1): 93, 128, 187, 358, 391, 495, 528, 650, 662, 694, 748, 841, 916, 997, 1065, 1096, 1165, 1176, 1190, 1303, 1330, 1403, 1534, 1870, 2182, 3075, 3101, 3135, 3465, 3633
Zero-point energy: 56.3 kcal/mol
Entropy at 298.15 K (vibrations below 60 cm^-1 counted as 60): 339.4 J/(mol K)
Rotational constants (GHz): 4.668, 2.309, 1.690